Proton affinities, computed (isolated molecules, 298.15 K, from a machine-learned potential, ±2 kJ/mol):

CC(=O)CC=C(C)O:

ion formed,atom,proton affinity (kJ/mol)
CC(=[OH+])CC=C(C)O,O,871.4

CC(=O)CC=C(O)CCN:

ion formed,atom,proton affinity (kJ/mol)
CC(=O)CC=C(O)CC[NH3+],N,976.8

CC(=O)CC=C(O)Cc1ccccc1:

ion formed,atom,proton affinity (kJ/mol)
CC(=[OH+])CC=C(O)Cc1ccccc1,O,887.2

CC(=O)CCC(O)=CC(F)(F)F:

ion formed,atom,proton affinity (kJ/mol)
CC(=[OH+])CCC(O)=CC(F)(F)F,O,847.8

CC(=O)NC=C(C)O:

ion formed,atom,proton affinity (kJ/mol)
CC(=[OH+])NC=C(C)O,O,906.6

CC(=O)NC=C(O)CF:

ion formed,atom,proton affinity (kJ/mol)
CC(=[OH+])NC=C(O)CF,O,886.4

CC(=O)NCC(O)=CC1CCC1:

ion formed,atom,proton affinity (kJ/mol)
CC(=[OH+])NCC(O)=CC1CCC1,O,915.8

CC(=O)NCC(O)=CO:

ion formed,atom,proton affinity (kJ/mol)
CC(=[OH+])NCC(O)=CO,O,908.1